Calculated bond dissociation enthalpies (gas phase, 298.15 K, ±0.5 kcal/mol):

**C#CCCC(=O)N(C)C**

| bond | radicals formed | bond dissociation enthalpy (kcal/mol) |
| --- | --- | --- |
| C-C | C#C[CH2] + [CH2]C(=O)N(C)C | 76.2 |
| C-C | C#CC[CH2] + CN(C)[C]=O | 86.3 |
| C-N | C#CCCC(=O)[N]C + [CH3] | 88.9 |
| C-H | C#C[CH]CC(=O)N(C)C + [H] | 89.8 |
| C-N | C#CCC[C]=O + C[N]C | 90.9 |
| C-H | C#CCCC(=O)N([CH2])C + [H] | 91.9 |
| C-H | C#CC[CH]C(=O)N(C)C + [H] | 95.8 |
| C-C | [C]#C + [CH2]CC(=O)N(C)C | 125.7 |
| C-H | [C]#CCCC(=O)N(C)C + [H] | 133.1 |

**OC=CCCl**

| bond | radicals formed | bond dissociation enthalpy (kcal/mol) |
| --- | --- | --- |
| C-Cl | [CH2]C=CO + [Cl] | 68.5 |
| C-H | OC=C[CH]Cl + [H] | 82.9 |
| O-H | [O]C=CCCl + [H] | 84.2 |
| C-C | [CH]=CO + [CH2]Cl | 100.8 |
| C-H | O[C]=CCCl + [H] | 110.1 |
| C-O | [OH] + [CH]=CCCl | 110.3 |
| C-H | OC=[C]CCl + [H] | 111.4 |

**Nc1ccncc1O**

| bond | radicals formed | bond dissociation enthalpy (kcal/mol) |
| --- | --- | --- |
| O-H | Nc1ccncc1[O] + [H] | 80.2 |
| N-H | [NH]c1ccncc1O + [H] | 88.8 |
| C-H | Nc1ccn[c]c1O + [H] | 106.3 |
| C-N | [NH2] + Oc1[c]ccnc1 | 107.0 |
| C-H | Nc1c[c]ncc1O + [H] | 108.0 |
| C-O | Nc1[c]cncc1 + [OH] | 111.8 |
| C-H | Nc1[c]cncc1O + [H] | 113.6 |